Computed reaction enthalpies from bond strengths (isolated molecules, 298.15 K, bond dissociation enthalpies in kJ/mol, machine-learned potential, ±1.8 kJ/mol):

NC1CCN(N)C1 + hydrogen, [H][H] -> NC1CCNC1 + ammonia, N: ΔH -143 kJ/mol
  broken: N-N in NC1CCN(N)C1 253, H-H in hydrogen, [H][H] 435
  formed: N-H in NC1CCNC1 382, N-H in ammonia, N 449